Calculated bonds broken and formed (gas phase, 298.15 K, bond dissociation enthalpies in kcal/mol, ±0.5 kcal/mol)

OC(O)(Br)CCCl + methane, C → bromomethane, CBr + OC(O)CCCl
Broken: Br-C in OC(O)(Br)CCCl 69.1, C-H in methane, C 104.7
Formed: Br-C in bromomethane, CBr 70.2, C-H in OC(O)CCCl 94.8
ΔH = 173.8 - 165.0 = 8.8 kcal/mol